**Computed tautomeric equilibria (isolated molecules, 298.15 K, ±1.7 kJ/mol)**

tautomer A        tautomer B        ΔH (A to B) (kJ/mol)  ΔG (A to B) (kJ/mol)  B at equilibrium (%)
COC(O)(O)C=C(C)O  COC(O)(O)CC(C)=O  -46                   -45                   >99
C=C(O)CC(O)(O)OC  COC(O)(O)CC(C)=O  -50                   -52                   >99
COC(O)(O)C=CO     COC(O)(O)CC=O     -34                   -34                   >99
CSCC(O)(O)C(=N)O  CSCC(O)(O)C(N)=O  -54                   -55                   >99
N=C(O)CC(O)O      NC(=O)CC(O)O      -58                   -59                   >99
NC(O)=CC(O)O      NC(=O)CC(O)O      -93                   -92                   >99
C=C(O)C(C)(O)OC   COC(C)(O)C(C)=O   -53                   -56                   >99
COC(C)(O)C(=N)O   COC(C)(O)C(N)=O   -54                   -56                   >99
C=C(O)CC(C)(O)OC  COC(C)(O)CC(C)=O  -46                   -48                   >99
COC(C)(O)C=C(C)O  COC(C)(O)CC(C)=O  -40                   -40                   >99
COC(C)(O)N=C(C)O  COC(C)(O)NC(C)=O  -48                   -50                   >99
C=C(O)NC(C)(O)OC  COC(C)(O)NC(C)=O  -106                  -109                  >99
C=C(O)OC(C)(O)OC  COC(C)(O)OC(C)=O  -114                  -116                  >99
COC(O)(CN)C(=N)O  COC(O)(CN)C(N)=O  -66                   -64                   >99
COC(O)C=C(O)O     COC(O)CC(=O)O     -99                   -98                   >99
COC(O)C=C(N)O     COC(O)CC(N)=O     -92                   -91                   >99
COC(O)CC(=N)O     COC(O)CC(N)=O     -60                   -60                   >99